## Bond dissociation enthalpy by substituent (computed, gas phase, 298.15 K, from a machine-learned potential, ±2 kJ/mol)

substituent: molecule; product; bond dissociation enthalpy (kJ/mol)
ethyl: CCc1ccc(OC(C)=O)s1; CCc1c[c]c(OC(C)=O)s1 + [H]; 486
ethynyl: C#Cc1ccc(OC(C)=O)s1; C#Cc1c[c]c(OC(C)=O)s1 + [H]; 487
hydroxymethyl: CC(=O)Oc1ccc(CO)s1; CC(=O)Oc1[c]cc(CO)s1 + [H]; 486
cyano: CC(=O)Oc1ccc(C#N)s1; CC(=O)Oc1[c]cc(C#N)s1 + [H]; 489
fluoro: CC(=O)Oc1ccc(F)s1; CC(=O)Oc1[c]cc(F)s1 + [H]; 486
trifluoromethyl: CC(=O)Oc1ccc(C(F)(F)F)s1; CC(=O)Oc1[c]cc(C(F)(F)F)s1 + [H]; 489
aminomethyl: CC(=O)Oc1ccc(CN)s1; CC(=O)Oc1[c]cc(CN)s1 + [H]; 486
vinyl: C=Cc1ccc(OC(C)=O)s1; C=Cc1c[c]c(OC(C)=O)s1 + [H]; 487
methylsulfonyl: CC(=O)Oc1ccc(S(C)(=O)=O)s1; CC(=O)Oc1[c]cc(S(C)(=O)=O)s1 + [H]; 488
tert-butyl: CC(=O)Oc1ccc(C(C)(C)C)s1; CC(=O)Oc1[c]cc(C(C)(C)C)s1 + [H]; 486
methoxy: COc1ccc(OC(C)=O)s1; COc1c[c]c(OC(C)=O)s1 + [H]; 485
formyl: CC(=O)Oc1ccc(C=O)s1; CC(=O)Oc1[c]cc(C=O)s1 + [H]; 487
phenyl: CC(=O)Oc1ccc(-c2ccccc2)s1; CC(=O)Oc1[c]cc(-c2ccccc2)s1 + [H]; 486
chloro: CC(=O)Oc1ccc(Cl)s1; CC(=O)Oc1[c]cc(Cl)s1 + [H]; 486
benzyl: CC(=O)Oc1ccc(Cc2ccccc2)s1; CC(=O)Oc1[c]cc(Cc2ccccc2)s1 + [H]; 486
H: CC(=O)Oc1cccs1; CC(=O)Oc1[c]ccs1 + [H]; 486
acetoxy: CC(=O)Oc1ccc(OC(C)=O)s1; CC(=O)Oc1[c]cc(OC(C)=O)s1 + [H]; 486
nitro: CC(=O)Oc1ccc([N+](=O)[O-])s1; CC(=O)Oc1[c]cc([N+](=O)[O-])s1 + [H]; 487
isopropyl: CC(=O)Oc1ccc(C(C)C)s1; CC(=O)Oc1[c]cc(C(C)C)s1 + [H]; 487
bromo: CC(=O)Oc1ccc(Br)s1; CC(=O)Oc1[c]cc(Br)s1 + [H]; 485